Calculated positions (Å) and forces (eV/Å, ±0.009), distorted molecules. Atoms in the order of the SMILES, hydrogens last

CO/C(CCN)=N/Cc1ccc(N)cc1:

Energy above the relaxed shape: 10.97 eV

atom x y z Fx Fy Fz
C1 -2.39 -0.21 -3.28 0.55 -2.70 -4.62
O2 -2.45 0.35 -2.11 0.05 3.18 3.21
C3 -1.75 -0.34 -1.04 -15.44 35.63 5.78
C4 -2.10 0.64 0.19 11.35 -5.77 -1.04
C5 -0.97 1.70 0.08 -4.57 0.81 4.28
N6 -1.01 2.48 1.32 -2.68 3.60 -0.35
N7 -1.45 -1.29 -1.22 14.04 -36.42 -3.74
C8 -0.72 -2.08 -0.09 2.91 4.15 -2.93
C9 0.69 -1.27 0.25 -19.87 -8.03 18.42
C10 1.51 -0.99 -0.47 13.25 5.20 -15.06
C11 2.57 -0.26 -0.08 6.53 3.15 -1.29
C12 2.89 0.07 1.25 1.90 -0.68 -7.17
N13 4.09 0.65 1.52 -4.62 0.62 5.46
C14 1.97 -0.39 2.06 -0.56 1.49 8.78
C15 0.85 -1.03 1.74 -3.48 -1.27 -2.68
H16 -2.88 0.34 -4.10 0.44 0.57 0.59
H17 -1.35 -0.51 -3.61 -0.63 0.54 0.18
H18 -2.93 -1.14 -3.32 -0.22 -0.78 0.15
H19 -2.96 0.99 0.21 -7.56 2.93 -0.30
H20 -1.88 -0.06 1.08 -0.38 1.52 -0.81
H21 -0.03 1.36 0.08 3.44 -1.91 -0.60
H22 -1.10 2.44 -0.64 -0.45 0.69 -1.91
H23 -1.98 2.97 1.53 2.56 -1.44 -0.84
H24 -0.75 2.07 2.17 0.59 -1.33 1.19
H25 -0.45 -3.04 -0.35 0.27 -1.93 -1.16
H26 -1.38 -2.11 0.67 -1.74 0.05 2.82
H27 1.34 -1.10 -1.51 0.26 -0.32 -1.17
H28 3.37 0.05 -0.92 -1.92 -0.71 1.99
H29 4.79 0.64 0.93 4.03 -0.27 -3.67
H30 4.28 0.54 2.50 0.80 0.34 0.01
H31 2.15 -0.05 3.21 -0.62 -1.10 -2.33
H32 -0.02 -1.23 2.46 1.78 0.20 -1.19

COC(CN)(C[N+](=O)[O-])OC:

Energy above the relaxed shape: 4.89 eV

atom x y z Fx Fy Fz
C1 1.19 1.70 1.36 2.95 -1.66 -3.88
O2 1.11 0.83 0.12 1.75 0.60 1.25
C3 0.02 0.03 0.03 -2.57 0.89 3.06
C4 0.23 -0.89 -1.12 1.98 -0.59 -0.87
N5 -0.87 -1.65 -1.54 -5.12 2.65 0.61
C6 -1.28 0.91 0.07 -0.35 -9.62 -12.99
N7 -1.28 1.77 -1.13 2.40 2.64 0.17
O8 -1.53 1.31 -2.20 -1.31 -1.69 -1.68
O9 -0.76 2.91 -1.07 -0.83 -0.91 1.29
O10 -0.35 -0.63 1.30 3.88 -2.81 -1.97
C11 0.78 -1.82 1.44 -15.37 -5.24 4.01
H12 0.90 1.12 2.15 -0.86 -0.93 2.11
H13 2.27 1.96 1.36 -0.72 -0.17 0.32
H14 0.66 2.52 1.08 -1.62 2.21 0.10
H15 0.46 -0.29 -1.96 1.16 1.17 -0.61
H16 1.15 -1.61 -0.96 -1.83 1.64 -0.09
H17 -0.66 -2.47 -1.91 1.19 -4.06 -1.63
H18 -1.65 -1.22 -2.17 2.38 -0.40 1.69
H19 -1.39 1.42 0.77 -1.38 7.44 11.02
H20 -2.12 0.13 -0.13 1.26 1.61 0.65
H21 0.35 -2.06 2.56 1.96 0.19 -2.56
H22 1.59 -1.45 1.39 10.68 4.80 -0.74
H23 0.55 -2.79 0.83 0.36 2.24 0.75

O=C(Cc1ccc(F)cc1)SCCl:

Energy above the relaxed shape: 10.65 eV

atom x y z Fx Fy Fz
O1 -0.35 2.24 1.61 1.43 -0.34 -1.26
C2 -0.20 1.05 1.57 -1.04 -2.54 2.57
C3 0.91 -0.02 1.46 5.88 10.62 -7.46
C4 1.32 -0.37 -0.19 -6.28 -6.21 8.62
C5 1.14 0.64 -0.95 2.67 3.42 -9.64
C6 1.16 0.25 -2.51 -1.53 -5.32 8.53
C7 1.00 -1.23 -2.64 1.30 12.05 -11.73
F8 0.95 -1.49 -4.08 0.30 -0.58 2.48
C9 0.93 -2.09 -1.79 -1.74 0.06 10.42
C10 0.69 -1.69 -0.40 6.40 20.13 -19.89
S11 -1.60 0.02 2.23 0.16 -0.59 -0.80
C12 -2.88 1.21 2.21 0.37 1.35 -0.85
Cl13 -3.72 1.47 0.58 0.58 -0.25 0.84
H14 0.94 -0.82 1.96 -0.33 -5.47 4.13
H15 2.09 0.70 1.47 -3.35 -2.06 1.25
H16 1.62 1.61 -0.79 -0.97 -0.10 0.38
H17 1.37 1.03 -3.07 0.55 2.56 -3.42
H18 0.79 -3.00 -1.86 -1.10 -8.39 -1.88
H19 0.63 -2.27 0.14 -1.99 -17.92 17.36
H20 -3.65 0.88 2.87 -0.21 0.23 0.41
H21 -2.34 2.16 2.45 -1.08 -0.65 -0.06

NC(=O)[C@H]1C(=O)N[C@H]1CO:

Energy above the relaxed shape: 5.23 eV

atom x y z Fx Fy Fz
N1 0.47 2.40 -0.23 3.02 6.10 -4.51
C2 0.96 1.23 0.03 -6.20 -1.44 3.95
O3 1.98 0.71 -0.07 5.05 -0.98 -1.30
C4 -0.19 0.48 0.92 0.60 -2.85 -11.96
C5 -1.51 0.62 0.33 -6.63 -0.22 0.50
O6 -2.36 1.50 0.18 2.06 -0.17 -0.03
N7 -1.81 -0.76 0.18 7.87 5.29 1.72
C8 -0.43 -1.09 0.40 2.79 -0.82 6.64
C9 0.45 -1.73 -0.52 1.00 3.19 -9.06
O10 1.87 -1.83 -0.51 -4.02 -7.73 -1.79
H11 1.09 3.10 -0.91 -2.02 -2.52 2.54
H12 -0.48 2.72 -0.16 -0.35 -0.69 0.30
H13 0.00 0.56 1.81 1.35 0.89 8.96
H14 -2.53 -1.26 -0.07 -5.39 -3.47 -2.12
H15 -0.11 -1.75 1.33 -1.71 1.07 -0.65
H16 0.47 -0.96 -1.58 -1.07 -1.40 2.16
H17 -0.07 -2.55 -1.06 0.86 -0.41 0.97
H18 2.22 -1.18 -0.08 2.80 6.15 3.68

C/C([SiH3])=C\C(N)=O:

Energy above the relaxed shape: 2.12 eV

atom x y z Fx Fy Fz
C1 -0.95 -1.27 -1.12 -0.92 3.54 3.07
C2 -0.38 0.09 -0.51 -0.61 -0.85 0.18
Si3 -1.20 1.65 -1.32 2.28 -0.78 2.70
C4 0.55 0.12 0.50 -2.71 8.15 -3.29
C5 1.25 -0.82 1.19 -1.06 6.68 2.02
N6 1.83 -0.38 2.29 2.80 -1.68 3.62
O7 1.24 -1.87 0.79 1.14 -11.06 -2.59
H8 -0.30 -1.41 -1.89 1.33 -1.05 -2.43
H9 -1.98 -0.97 -1.43 0.62 -1.12 0.09
H10 -0.81 -1.96 -0.32 -0.54 -0.83 -0.24
H11 -0.80 1.51 -2.66 0.06 0.11 -1.71
H12 -0.49 2.77 -0.64 -0.27 0.12 -0.34
H13 -2.61 1.76 -1.08 -0.89 -0.11 -0.03
H14 0.87 1.23 0.74 -0.70 -1.98 -0.21
H15 1.80 0.45 2.87 -0.50 -0.03 -0.95
H16 2.25 -1.20 2.75 -0.05 0.89 0.12

CS(=O)(=O)CC=O:

Energy above the relaxed shape: 1.06 eV

atom x y z Fx Fy Fz
C1 -0.98 0.10 -1.43 1.91 -4.80 0.07
S2 0.26 -0.94 -0.51 2.47 3.94 0.30
O3 1.63 -0.62 -0.95 -1.61 0.22 0.17
O4 -0.08 -2.28 -0.52 -1.51 -2.94 0.06
C5 0.16 -0.23 1.16 -0.12 -1.15 0.49
C6 0.71 1.22 1.18 5.33 -8.52 0.77
O7 0.03 2.11 1.17 -5.65 8.02 -0.34
H8 -1.89 -0.22 -0.98 -1.04 0.33 0.06
H9 -0.77 -0.34 -2.41 -0.60 0.50 -0.17
H10 -0.61 1.03 -1.30 0.47 3.21 0.22
H11 0.77 -0.90 1.81 -0.06 0.48 -0.74
H12 -0.87 -0.35 1.58 0.49 0.53 -0.61
H13 1.81 1.25 1.29 -0.08 0.18 -0.28

FC(F)C[C@H](Cl)c1ccc(Cl)cc1:

Energy above the relaxed shape: 1.49 eV

atom x y z Fx Fy Fz
F1 0.68 3.60 -2.21 1.04 -0.80 -0.17
C2 1.32 2.35 -2.07 -5.12 2.04 5.85
F3 2.45 2.54 -1.42 0.82 -0.17 -0.51
C4 0.26 1.55 -1.06 4.78 1.20 0.29
C5 0.84 0.16 -0.81 -2.20 -0.64 -1.10
Cl6 0.78 -0.74 -2.42 -0.12 0.02 0.07
C7 0.03 -0.61 0.20 0.08 -0.13 0.35
C8 0.68 -1.08 1.32 -4.93 -0.68 -0.16
C9 -0.04 -1.70 2.35 -1.65 0.81 -2.75
C10 -1.40 -1.87 2.20 0.26 0.31 -0.40
Cl11 -2.29 -2.63 3.46 -0.28 -0.16 0.17
C12 -2.06 -1.42 1.04 -2.04 -2.18 3.30
C13 -1.37 -0.83 0.10 3.68 1.90 -1.89
H14 1.30 1.93 -2.97 1.16 -1.68 -3.69
H15 -0.68 1.55 -1.51 -1.55 -0.07 -0.57
H16 0.31 2.12 -0.09 -0.32 -0.42 -1.08
H17 1.88 0.13 -0.65 0.75 0.35 0.76
H18 1.64 -0.94 1.46 4.99 0.72 0.50
H19 0.37 -2.06 3.19 1.71 -1.03 2.75
H20 -3.12 -1.60 0.98 -0.05 0.16 -0.18
H21 -1.83 -0.43 -0.74 -1.01 0.46 -1.52

COc1ccc(-c2ccncc2)o1:

Energy above the relaxed shape: 6.99 eV

atom x y z Fx Fy Fz
C1 3.59 -1.80 -1.66 4.54 2.10 -7.25
O2 2.59 -1.80 -0.90 -6.26 -3.88 6.19
C3 1.79 -0.84 -0.82 -4.69 4.82 -0.84
C4 1.61 0.26 -1.55 3.49 5.60 -2.45
C5 0.59 1.12 -0.93 -1.11 4.07 -4.18
C6 -0.14 0.40 -0.09 1.05 -2.08 0.04
C7 -1.48 0.51 0.72 10.19 -4.04 -4.93
C8 -1.67 -0.59 1.43 -4.11 -2.72 4.77
C9 -2.83 -0.34 2.31 6.97 -12.48 0.02
N10 -3.64 0.52 2.28 -5.88 8.74 0.31
C11 -3.24 1.54 1.58 1.02 7.51 -6.01
C12 -2.05 1.64 0.61 -7.52 -0.22 6.41
O13 0.66 -0.77 -0.05 -0.99 -4.36 3.67
H14 4.24 -1.04 -1.35 1.24 1.24 -0.24
H15 3.35 -1.69 -2.82 0.20 0.09 2.11
H16 4.11 -2.68 -1.60 1.19 -2.53 0.37
H17 2.41 0.84 -2.23 -1.80 -1.82 1.35
H18 0.19 2.19 -1.40 1.44 -2.91 1.33
H19 -1.27 -1.68 1.45 -0.07 2.68 -0.35
H20 -3.15 -1.21 2.92 0.62 0.21 -0.11
H21 -3.75 2.61 1.35 -0.15 -2.82 1.68
H22 -1.86 2.38 -0.04 0.63 2.81 -1.88